Relaxed molecules: calculated positions (Å); atoms in no particular order

27
C11H13NO2
N -0.15 -4.76 1.55
H -1.08 -5.05 1.78
H -1.81 -0.81 0.03
H -1.59 4.82 -2.08
C -0.30 2.63 -1.34
C 1.50 1.51 0.86
C 1.21 -2.75 1.40
C -0.02 -3.40 1.25
H -2.06 -3.16 0.64
H 0.52 -5.10 2.22
C -0.95 -1.35 0.39
C 1.35 -1.42 1.05
C -0.32 1.24 -0.86
C 0.45 0.73 0.13
H 1.39 2.57 0.70
H -0.37 4.38 -3.28
H 2.06 -3.30 1.79
H -2.09 4.05 -3.61
C -1.32 4.09 -2.84
O -1.25 2.78 -2.29
H -1.02 0.60 -1.37
H 2.31 -0.95 1.17
C -1.10 -2.68 0.75
C 0.28 -0.69 0.52
O 0.42 3.53 -1.01
H 2.49 1.21 0.51
H 1.45 1.28 1.93

Bonds of each atom but hydrogen, with their lengths:
N1: H2 1.00, C8 1.40, H10 1.01
C5: C13 1.47, O20 1.35, O25 1.20
C6: C14 1.50, H15 1.08, H26 1.09, H27 1.10
C7: C8 1.40, C12 1.38, H17 1.08
C8: N1 1.40, C7 1.40, C23 1.39
C11: H3 1.08, C23 1.39, C24 1.40
C12: C7 1.38, H22 1.08, C24 1.40
C13: C5 1.47, C14 1.35, H21 1.08
C14: C6 1.50, C13 1.35, C24 1.48
C19: H4 1.09, H16 1.09, H18 1.09, O20 1.42
O20: C5 1.35, C19 1.42
C23: C8 1.39, H9 1.08, C11 1.39
C24: C11 1.40, C12 1.40, C14 1.48
O25: C5 1.20

Double bonds: C5=O25, C13=C14
Aromatic bonds: C7:C8, C7:C12, C8:C23, C11:C23, C11:C24, C12:C24

SMILES: COC(=O)/C=C(\C)c1ccc(N)cc1

Atoms in the order of the SMILES: C19, O20, C5, O25, C13, C14, C6, C24, C12, C7, C8, N1, C23, C11


15
C7H5BrN2
H -1.07 1.41 -1.28
H 0.80 0.59 3.98
C -0.65 0.44 -1.46
N -0.18 -1.37 -2.94
H -1.19 0.32 -3.54
H -0.66 1.56 3.71
C 0.21 0.76 1.97
Br 1.15 -3.65 -2.21
C -0.71 -0.17 -2.70
H 0.93 2.22 3.30
C 0.12 0.28 0.87
N 0.53 -1.48 -0.67
C 0.00 -0.27 -0.45
C 0.40 -1.94 -1.90
C 0.32 1.31 3.31

Bonds of each atom but hydrogen, with their lengths:
C3: H1 1.07, C9 1.38, C13 1.40
N4: C9 1.33, C14 1.32
C7: C11 1.20, C15 1.45
Br8: C14 1.89
C9: C3 1.38, N4 1.33, H5 1.08
C11: C7 1.20, C13 1.44
N12: C13 1.34, C14 1.32
C13: C3 1.40, C11 1.44, N12 1.34
C14: N4 1.32, Br8 1.89, N12 1.32
C15: H2 1.09, H6 1.09, C7 1.45, H10 1.10

Triple bond: C7#C11
Aromatic bonds: C3:C9, C3:C13, N4:C9, N4:C14, N12:C13, N12:C14

SMILES: CC#Cc1ccnc(Br)n1

Atoms in the order of the SMILES: C15, C7, C11, C13, C3, C9, N4, C14, Br8, N12